## Bonds broken and formed, computed (gas phase, 298.15 K, bond dissociation enthalpies in kJ/mol, from a machine-learned potential, ±2 kJ/mol)

Cc1ccc(C#N)cc1 + ClCl (chlorine) -> Cc1ccc(C#N)c(Cl)c1 + Cl (hydrogen chloride)
Broken: C-H in Cc1ccc(C#N)cc1 478.3, Cl-Cl in ClCl (chlorine) 242.0
Formed: C-Cl in Cc1ccc(C#N)c(Cl)c1 404.0, H-Cl in Cl (hydrogen chloride) 431.1
ΔH = 720.3 - 835.1 = -114.8 kJ/mol

Cc1ccc(C(C)(C)C)cc1 + ClCl (chlorine) -> CC(C)(C)c1ccc(CCl)cc1 + Cl (hydrogen chloride)
Broken: C-H in Cc1ccc(C(C)(C)C)cc1 373.6, Cl-Cl in ClCl (chlorine) 242.0
Formed: C-Cl in CC(C)(C)c1ccc(CCl)cc1 299.7, H-Cl in Cl (hydrogen chloride) 431.1
ΔH = 615.6 - 730.8 = -115.2 kJ/mol